A relaxed molecule: computed positions (Å); atoms in no particular order

20
C6H9F3O2
C -1.773 0.469 1.083
F -2.956 2.354 1.845
H 2.461 -0.594 0.051
O -1.488 0.105 2.409
H -2.719 0.032 0.745
H 3.252 -0.624 -2.195
C 2.306 -1.094 -2.477
H 2.432 -2.180 -2.456
F -2.352 2.340 -0.230
C -1.979 1.978 1.000
H -0.786 0.273 -0.876
H 1.650 -2.138 -0.210
C 0.409 -0.611 0.601
F -0.892 2.668 1.323
C 1.521 -1.049 -0.289
C -0.669 0.036 0.172
O 1.262 -0.688 -1.622
H 0.517 -0.843 1.652
H 2.038 -0.785 -3.483
H -2.234 0.355 2.959

Bonds of each atom but hydrogen, with their lengths:
C1: O4 1.404, H5 1.096, C10 1.525, C16 1.495
F2: C10 1.345
O4: C1 1.404, H20 0.960
C7: H6 1.093, H8 1.093, O17 1.409, H19 1.086
F9: C10 1.335
C10: C1 1.525, F2 1.345, F9 1.335, F14 1.327
C13: C15 1.490, C16 1.328, H18 1.082
F14: C10 1.327
C15: H3 1.098, H12 1.099, C13 1.490, O17 1.405
C16: C1 1.495, H11 1.081, C13 1.328
O17: C7 1.409, C15 1.405

Double bond: C13=C16

C1 [C@@H]: H5, O4, C10 clockwise seen from C16
C13=C16 E: C15 and C1 on opposite sides

SMILES: COC/C=C/[C@@H](O)C(F)(F)F

Atoms in the order of the SMILES: C7, O17, C15, C13, C16, C1, O4, C10, F2, F14, F9